## Bond lengths and angles, computed (isolated molecules, atoms numbered as in the SMILES, hydrogens last)

### C=C[C@H](OC/C=C/OC)c1ccco1

bond: length (Å)
C1=C2: 1.331
C2-C3: 1.503
C3-O4: 1.424
O4-C5: 1.426
C5-C6: 1.494
C6=C7: 1.337
C7-O8: 1.351
O8-C9: 1.416
C3-C10: 1.485
C10:C11: 1.357
C11:C12: 1.432
C12:C13: 1.354
C13:O14: 1.359
O14:C10: 1.361

angle: value (degrees)
C1-C2-C3: 123.3
C2-C3-O4: 111.2
C2-C3-C10: 111.6
O4-C3-C10: 107.4
C3-O4-C5: 113.5
O4-C5-C6: 112.8
C5-C6-C7: 120.7
C6-C7-O8: 128.1
C7-O8-C9: 115.5
C3-C10-C11: 132.5
C3-C10-O14: 117.2
C11-C10-O14: 110.3
C10-C11-C12: 106.3
C11-C12-C13: 105.9

### C=C[C@H](OC/C=C\OC)c1ccco1

bond: length (Å)
C1=C2: 1.329
C2-C3: 1.500
C3-O4: 1.417
O4-C5: 1.426
C5-C6: 1.496
C6=C7: 1.334
C7-O8: 1.360
O8-C9: 1.418
C3-C10: 1.493
C10:C11: 1.358
C11:C12: 1.432
C12:C13: 1.355
C13:O14: 1.357
O14:C10: 1.363

angle: value (degrees)
C1-C2-C3: 124.5
C2-C3-O4: 109.1
C2-C3-C10: 111.6
O4-C3-C10: 111.8
C3-O4-C5: 112.9
O4-C5-C6: 111.8
C5-C6-C7: 124.7
C6-C7-O8: 122.6
C7-O8-C9: 113.8
C3-C10-C11: 132.4
C3-C10-O14: 117.4
C11-C10-O14: 110.1
C10-C11-C12: 106.4
C11-C12-C13: 105.8

### C[Si](C)(CCCO)c1ccn(C(=O)O)c1

bond: length (Å)
C1-Si2: 1.867
Si2-C3: 1.867
Si2-C4: 1.877
C4-C5: 1.533
C5-C6: 1.521
C6-O7: 1.419
Si2-C8: 1.863
C8:C9: 1.448
C9:C10: 1.362
C10:N11: 1.387
N11-C12: 1.386
C12=O13: 1.200
C12-O14: 1.342
N11:C15: 1.385
C15:C8: 1.369

angle: value (degrees)
C1-Si2-C3: 110.7
C1-Si2-C4: 108.2
C1-Si2-C8: 108.6
C3-Si2-C4: 111.5
C3-Si2-C8: 108.8
C4-Si2-C8: 109.0
Si2-C4-C5: 117.9
C4-C5-C6: 114.4
C5-C6-O7: 113.0
Si2-C8-C9: 127.3
Si2-C8-C15: 127.0
C9-C8-C15: 105.7
C8-C9-C10: 108.8
C9-C10-N11: 107.4

### C=C/C=C/c1cc(OC(F)(F)F)sc1N

bond: length (Å)
C1=C2: 1.340
C2-C3: 1.449
C3=C4: 1.346
C4-C5: 1.452
C5:C6: 1.434
C6:C7: 1.353
C7-O8: 1.381
O8-C9: 1.356
C9-F10: 1.331
C9-F11: 1.317
C9-F12: 1.329
C7:S13: 1.727
S13:C14: 1.734
C14-N15: 1.404
C14:C5: 1.374

angle: value (degrees)
C1-C2-C3: 124.0
C2-C3-C4: 122.8
C3-C4-C5: 125.6
C4-C5-C6: 125.9
C4-C5-C14: 122.3
C6-C5-C14: 111.8
C5-C6-C7: 112.2
C6-C7-O8: 126.1
C6-C7-S13: 113.3
O8-C7-S13: 120.3
C7-O8-C9: 115.8
O8-C9-F10: 112.2
O8-C9-F11: 107.3
O8-C9-F12: 112.2

### C=C/C=C\c1cc(OC(F)(F)F)sc1N

bond: length (Å)
C1=C2: 1.340
C2-C3: 1.453
C3=C4: 1.348
C4-C5: 1.464
C5:C6: 1.436
C6:C7: 1.351
C7-O8: 1.381
O8-C9: 1.356
C9-F10: 1.318
C9-F11: 1.330
C9-F12: 1.330
C7:S13: 1.731
S13:C14: 1.731
C14-N15: 1.392
C14:C5: 1.375

angle: value (degrees)
C1-C2-C3: 122.9
C2-C3-C4: 125.6
C3-C4-C5: 126.3
C4-C5-C6: 123.0
C4-C5-C14: 125.2
C6-C5-C14: 111.6
C5-C6-C7: 112.4
C6-C7-O8: 127.4
C6-C7-S13: 113.0
O8-C7-S13: 119.4
C7-O8-C9: 115.7
O8-C9-F10: 107.3
O8-C9-F11: 112.3
O8-C9-F12: 112.2

### CN(C)c1cccc(NS(=O)(=O)[C@H]2CCCO2)c1

bond: length (Å)
C1-N2: 1.448
N2-C3: 1.450
N2-C4: 1.385
C4:C5: 1.406
C5:C6: 1.387
C6:C7: 1.389
C7:C8: 1.391
C8-N9: 1.428
N9-S10: 1.644
S10=O11: 1.428
S10=O12: 1.429
S10-C13: 1.808
C13-C14: 1.521
C14-C15: 1.530
C15-C16: 1.528
C16-O17: 1.444
C8:C18: 1.388
C18:C4: 1.404
O17-C13: 1.401

angle: value (degrees)
C1-N2-C3: 116.1
C1-N2-C4: 117.7
C3-N2-C4: 117.6
N2-C4-C5: 121.4
N2-C4-C18: 120.4
C5-C4-C18: 118.1
C4-C5-C6: 120.4
C5-C6-C7: 121.4
C6-C7-C8: 118.2
C7-C8-N9: 119.3
C7-C8-C18: 121.4
N9-C8-C18: 119.3
C8-N9-S10: 120.2
N9-S10-O11: 108.8